Calculated deprotonation enthalpy by substituent (isolated molecules, 298.15 K, ±2 kJ/mol)

substituent: molecule | product | deprotonation enthalpy (kJ/mol)
- carbamoyl: COC(=O)C1CCN(C(N)=O)C(=O)C1 | COC(=O)[C-]1CCN(C(N)=O)C(=O)C1 | 1500.7
- acetyl: COC(=O)C1CCN(C(C)=O)C(=O)C1 | COC(=O)[C-]1CCN(C(C)=O)C(=O)C1 | 1499.8
- acetamido: COC(=O)C1CCN(NC(C)=O)C(=O)C1 | COC(=O)[C-]1CCN(NC(C)=O)C(=O)C1 | 1507.4
- methoxy: COC(=O)C1CCN(OC)C(=O)C1 | COC(=O)[C-]1CCN(OC)C(=O)C1 | 1508.9
- benzyl: COC(=O)C1CCN(Cc2ccccc2)C(=O)C1 | COC(=O)[C-]1CCN(Cc2ccccc2)C(=O)C1 | 1515.4
- phenyl: COC(=O)C1CCN(c2ccccc2)C(=O)C1 | COC(=O)[C-]1CCN(c2ccccc2)C(=O)C1 | 1507.0
- chloro: COC(=O)C1CCN(Cl)C(=O)C1 | COC(=O)[C-]1CCN(Cl)C(=O)C1 | 1494.8
- ethynyl: C#CN1CCC(C(=O)OC)CC1=O | C#CN1CC[C-](C(=O)OC)CC1=O | 1496.9
- carboxy: COC(=O)C1CCN(C(=O)O)C(=O)C1 | COC(=O)[C-]1CCN(C(=O)O)C(=O)C1 | 1478.2
- H: COC(=O)C1CCNC(=O)C1 | COC(=O)[C-]1CCNC(=O)C1 | 1516.3
- mercapto: COC(=O)C1CCN(S)C(=O)C1 | COC(=O)[C-]1CCN(S)C(=O)C1 | 1501.1
- trifluoromethyl: COC(=O)C1CCN(C(F)(F)F)C(=O)C1 | COC(=O)[C-]1CCN(C(F)(F)F)C(=O)C1 | 1490.3
- isopropyl: COC(=O)C1CCN(C(C)C)C(=O)C1 | COC(=O)[C-]1CCN(C(C)C)C(=O)C1 | 1518.4
- cyano: COC(=O)C1CCN(C#N)C(=O)C1 | COC(=O)[C-]1CCN(C#N)C(=O)C1 | 1470.7
- bromo: COC(=O)C1CCN(Br)C(=O)C1 | COC(=O)[C-]1CCN(Br)C(=O)C1 | 1495.7
- methoxycarbonyl: COC(=O)C1CCN(C(=O)OC)C(=O)C1 | COC(=O)[C-]1CCN(C(=O)OC)C(=O)C1 | 1503.2
- nitro: COC(=O)C1CCN([N+](=O)[O-])C(=O)C1 | COC(=O)[C-]1CCN([N+](=O)[O-])C(=O)C1 | 1475.5
- methyl: COC(=O)C1CCN(C)C(=O)C1 | COC(=O)[C-]1CCN(C)C(=O)C1 | 1520.1
- amino: COC(=O)C1CCN(N)C(=O)C1 | COC(=O)[C-]1CCN(N)C(=O)C1 | 1513.2
- fluoro: COC(=O)C1CCN(F)C(=O)C1 | COC(=O)[C-]1CCN(F)C(=O)C1 | 1492.0
- acetoxy: COC(=O)C1CCN(OC(C)=O)C(=O)C1 | COC(=O)[C-]1CCN(OC(C)=O)C(=O)C1 | 1505.7
- hydroxy: COC(=O)C1CCN(O)C(=O)C1 | COC(=O)[C-]1CCN(O)C(=O)C1 | 1499.0
- tert-butyl: COC(=O)C1CCN(C(C)(C)C)C(=O)C1 | COC(=O)[C-]1CCN(C(C)(C)C)C(=O)C1 | 1521.5
- dimethylamino: COC(=O)C1CCN(N(C)C)C(=O)C1 | COC(=O)[C-]1CCN(N(C)C)C(=O)C1 | 1516.7
- aminomethyl: COC(=O)C1CCN(CN)C(=O)C1 | COC(=O)[C-]1CCN(CN)C(=O)C1 | 1509.5
- methylsulfonyl: COC(=O)C1CCN(S(C)(=O)=O)C(=O)C1 | COC(=O)[C-]1CCN(S(C)(=O)=O)C(=O)C1 | 1492.2
- formyl: COC(=O)C1CCN(C=O)C(=O)C1 | COC(=O)[C-]1CCN(C=O)C(=O)C1 | 1490.9
- ethyl: CCN1CCC(C(=O)OC)CC1=O | CCN1CC[C-](C(=O)OC)CC1=O | 1518.6
- methylthio: COC(=O)C1CCN(SC)C(=O)C1 | COC(=O)[C-]1CCN(SC)C(=O)C1 | 1506.2
- vinyl: C=CN1CCC(C(=O)OC)CC1=O | C=CN1CC[C-](C(=O)OC)CC1=O | 1506.2
- cyclopropyl: COC(=O)C1CCN(C2CC2)C(=O)C1 | COC(=O)[C-]1CCN(C2CC2)C(=O)C1 | 1518.6
- hydroxymethyl: COC(=O)C1CCN(CO)C(=O)C1 | COC(=O)[C-]1CCN(CO)C(=O)C1 | 1507.0